# Conformers (computed, gas phase, atoms numbered as in the SMILES, hydrogens last, ±0.1 kcal/mol)

## C#C/C=C\C(=C)C

| conformer | shape | energy above the lowest (kcal/mol) |
| --- | --- | --- |
| 1 | C3-C4-C5-C6 -180° | 0.00 |
| 2 | C3-C4-C5-C6 32° | 1.91 |

15
C#C/C=C\C(=C)C conformer 1, 0.00 kcal/mol
C 1.7700 -2.2068 1.1041
C 1.4661 -1.0373 1.1251
C 1.1934 0.3553 1.2368
C 0.2815 1.0823 0.5596
C -0.6693 0.6609 -0.4640
C -1.4811 1.5920 -0.9916
C -0.7361 -0.7692 -0.9099
H 2.0145 -3.2387 1.0603
H 1.8056 0.8765 1.9616
H 0.2425 2.1369 0.8052
H -2.2043 1.3378 -1.7533
H -1.4344 2.6231 -0.6693
H -1.5011 -0.8869 -1.6743
H -0.9671 -1.4288 -0.0749
H 0.2199 -1.0971 -1.3152

15
C#C/C=C\C(=C)C conformer 2, 1.91 kcal/mol
C 0.2665 -1.3388 2.8769
C -0.4338 -0.7556 2.0832
C -1.3233 -0.0620 1.2158
C -1.0608 0.3463 -0.0403
C 0.1723 0.1778 -0.8178
C 0.9858 -0.8767 -0.6814
C 0.4489 1.2677 -1.8149
H 0.8970 -1.8533 3.5585
H -2.2965 0.1626 1.6323
H -1.8484 0.9049 -0.5338
H 1.8801 -0.9590 -1.2834
H 0.7737 -1.6717 0.0165
H 1.3609 1.0663 -2.3722
H 0.5535 2.2319 -1.3158
H -0.3758 1.3598 -2.5237

## C#C/C=C/C(=O)OC

| conformer | shape | energy above the lowest (kcal/mol) |
| --- | --- | --- |
| 1 | C3-C4-C5-O6 0°; C4-C5-O7-C8 180° | 0.00 |
| 2 | C3-C4-C5-O6 180°; C4-C5-O7-C8 -180° | 0.69 |

14
C#C/C=C/C(=O)OC conformer 1, 0.00 kcal/mol
C -3.4473 -0.5876 -2.2447
C -2.4954 -0.6819 -1.5079
C -1.3819 -0.8232 -0.6367
C -0.4851 0.1489 -0.4231
C 0.6416 -0.0913 0.5023
O 0.8456 -1.1159 1.1054
O 1.4246 0.9951 0.5907
C 2.5412 0.8461 1.4744
H -4.2822 -0.4961 -2.8940
H -1.2545 -1.7670 -0.1207
H -0.5528 1.1123 -0.9055
H 3.1875 0.0425 1.1319
H 3.0613 1.7962 1.4475
H 2.1973 0.6218 2.4805

14
C#C/C=C/C(=O)OC conformer 2, 0.69 kcal/mol
C -1.6642 1.7020 3.2456
C -1.2116 1.1206 2.2892
C -0.6922 0.4081 1.1734
C 0.1585 0.9544 0.2925
C 0.7072 0.2232 -0.8657
O 1.4705 0.7173 -1.6592
O 0.2723 -1.0446 -0.9447
C 0.7917 -1.7749 -2.0610
H -2.0567 2.2220 4.0839
H -1.0063 -0.6190 1.0463
H 0.4950 1.9760 0.3865
H 0.5101 -1.2909 -2.9921
H 1.8752 -1.8320 -2.0027
H 0.3504 -2.7621 -1.9918

## C#C/C=C\C(=O)OC

| conformer | shape | energy above the lowest (kcal/mol) |
| --- | --- | --- |
| 1 | C3-C4-C5-O6 1°; C4-C5-O7-C8 180° | 0.00 |
| 2 | C3-C4-C5-O6 180°; C4-C5-O7-C8 180° | 0.55 |

14
C#C/C=C\C(=O)OC conformer 1, 0.00 kcal/mol
C -0.8395 3.1567 -1.0017
C 0.0632 2.4340 -0.6555
C 1.2038 1.6852 -0.2600
C 1.2298 0.3909 0.0951
C 0.0372 -0.4791 0.1289
O -1.0879 -0.1620 -0.1606
O 0.3820 -1.7149 0.5389
C -0.7124 -2.6340 0.6067
H -1.6649 3.7522 -1.3025
H 2.1384 2.2313 -0.2486
H 2.1663 -0.0644 0.3793
H -1.1817 -2.7338 -0.3683
H -0.2825 -3.5763 0.9254
H -1.4520 -2.2857 1.3229

14
C#C/C=C\C(=O)OC conformer 2, 0.55 kcal/mol
C -1.9841 -1.1283 -1.6998
C -1.5601 -0.0520 -1.3542
C -1.1562 1.2714 -1.0298
C -0.1812 1.6581 -0.1905
C 0.7212 0.8064 0.6109
O 1.5713 1.2677 1.3354
O 0.5073 -0.5030 0.4550
C 1.3774 -1.3396 1.2239
H -2.3320 -2.0906 -1.9820
H -1.7132 2.0524 -1.5325
H 0.0015 2.7134 -0.0541
H 1.2534 -1.1375 2.2844
H 2.4127 -1.1633 0.9453
H 1.0820 -2.3551 0.9880

## C#C/C=C\C(C)(C)C

| conformer | shape | energy above the lowest (kcal/mol) |
| --- | --- | --- |
| 1 | C3-C4-C5-C6 61° | 0.00 |
| 2 | C3-C4-C5-C6 0° | 0.47 |

## C#C/C=C/C(N)=O

| conformer | shape | energy above the lowest (kcal/mol) |
| --- | --- | --- |
| 1 | C3-C4-C5-N6 -180°; C4-C5-N6-H11 -4° | 0.00 |
| 2 | C3-C4-C5-N6 -24°; C4-C5-N6-H11 -173° | 1.81 |

12
C#C/C=C/C(N)=O conformer 1, 0.00 kcal/mol
C -3.0962 0.0704 -1.4399
C -1.9102 0.0483 -1.2138
C -0.5085 0.0220 -0.9811
C 0.0373 -0.0130 0.2408
C 1.5182 -0.0371 0.3793
N 1.9632 -0.0734 1.6635
O 2.2728 -0.0339 -0.5747
H -4.1398 0.0902 -1.6318
H 0.1561 0.0307 -1.8362
H -0.5828 -0.0239 1.1275
H 1.3371 -0.0240 2.4426
H 2.9529 -0.0562 1.8238

12
C#C/C=C/C(N)=O conformer 2, 1.81 kcal/mol
C 3.2398 0.5814 -0.4397
C 2.0604 0.4843 -0.2014
C 0.6748 0.3898 0.1089
C -0.1843 -0.3659 -0.5907
C -1.6422 -0.4394 -0.3169
N -2.0438 -0.1301 0.9535
O -2.4284 -0.7226 -1.2001
H 4.2751 0.6593 -0.6605
H 0.3231 0.9909 0.9383
H 0.1419 -0.9237 -1.4565
H -3.0162 -0.2894 1.1502
H -1.4001 -0.2348 1.7150

## C#C/C=C\C1CC1

| conformer | shape | energy above the lowest (kcal/mol) |
| --- | --- | --- |
| 1 | C3-C4-C5-C6 146° | 0.00 |
| 2 | C3-C4-C5-C6 37° | 2.51 |

15
C#C/C=C\C1CC1 conformer 1, 0.00 kcal/mol
C -1.5261 2.6815 -1.2307
C -0.8631 2.2352 -0.3244
C -0.0803 1.7337 0.7560
C 0.3490 0.4640 0.8356
C 0.0868 -0.5839 -0.1543
C 1.1516 -1.6290 -0.3967
C -0.0991 -2.0034 0.3309
H -2.1082 3.0713 -2.0279
H 0.1696 2.4326 1.5419
H 0.9412 0.1789 1.6986
H -0.5005 -0.2821 -1.0091
H 2.0625 -1.5429 0.1764
H 1.2797 -1.9772 -1.4095
H -0.0337 -2.1700 1.3957
H -0.8294 -2.6088 -0.1825

15
C#C/C=C\C1CC1 conformer 2, 2.51 kcal/mol
C 0.3734 -2.1570 -1.6140
C -0.1336 -1.0610 -1.5601
C -0.7611 0.2186 -1.5789
C -0.7893 1.1169 -0.5789
C -0.1982 1.0395 0.7707
C 1.1371 0.3757 1.0277
C -0.1124 -0.2575 1.5449
H 0.8243 -3.1174 -1.6477
H -1.2611 0.4733 -2.5039
H -1.3213 2.0363 -0.7908
H -0.3921 1.9140 1.3738
H 1.6154 -0.0929 0.1820
H 1.7971 0.8632 1.7282
H -0.3169 -0.2053 2.6031
H -0.4612 -1.1465 1.0438